Calculated enthalpies of isomers (isolated molecules, 298.15 K):

**C11H18O3 (±1 kJ/mol)**

isomer: relative enthalpy (kJ/mol)
C1C[C@@H]2C[C@@H]3CCO[C@@H]3O[C@H]2CCO1: 0
C1C[C@@H]2C[C@@H]3CCO[C@H]3O[C@@H]2CCO1: 43
C1C[C@@H]2C[C@H]3CCO[C@@H]3O[C@@H]2CCO1: 28
C1C[C@@H]2C[C@@H]3CCO[C@H]3O[C@H]2CCO1: 20

**C13H16O2 (±1 kJ/mol)**

COC(=O)[C@@H]1CC[C@@H]1Cc1ccccc1: 4
COC(=O)[C@@H]1CC[C@H]1Cc1ccccc1: 0

**C10H14N2OS (±3 kJ/mol)**

O=C(NC1CCCCC1)c1cscn1: 0
O=C(CC1CCCCC1)c1csnn1: 138
O=C(NC1CCCCC1)c1cnsc1: 25

**C4H10BNO2 (±0.8 kJ/mol)**

NCC/C=C\B(O)O: 6
NCC/C=C/B(O)O: 0